Bonds broken and formed (computed, gas phase, 298.15 K, bond dissociation enthalpies in kJ/mol, ±2 kJ/mol):

OCOCCc1ccccc1 + BrBr → Brc1ccccc1 + OCOCCBr; broken C-C in OCOCCc1ccccc1 432.6, Br-Br in BrBr 192.5; formed C-Br in Brc1ccccc1 343.3, C-Br in OCOCCBr 296.8; ΔH 625.1 - 640.1 = -15.0 kJ/mol

O=C(CCl)OCS + Br → O=C(OCS)C(Cl)Br + [H][H]; broken C-H in O=C(CCl)OCS 382.3, Br-H in Br 364.7; formed C-Br in O=C(OCS)C(Cl)Br 233.0, H-H in [H][H] 435.4; ΔH 747.0 - 668.4 = 78.6 kJ/mol

NCCNC(=O)OCS + S → NCS + CNC(=O)OCS; broken C-C in NCCNC(=O)OCS 327.7, S-H in S 380.5; formed C-S in NCS 288.9, C-H in CNC(=O)OCS 394.5; ΔH 708.2 - 683.4 = 24.8 kJ/mol

C#CC(C[N+](=O)[O-])C(=O)NCN + S → C#CS + NCNC(=O)CC[N+](=O)[O-]; broken C-C in C#CC(C[N+](=O)[O-])C(=O)NCN 498.2, S-H in S 380.5; formed C-S in C#CS 449.8, C-H in NCNC(=O)CC[N+](=O)[O-] 404.6; ΔH 878.7 - 854.4 = 24.3 kJ/mol